**Computed electron affinities of radicals (gas phase, 298.15 K, machine-learned potential, ±2 kJ/mol)**

radical: anion; electron affinity (kJ/mol)
- [CH2]C(=O)NCOc1cccc(C(C)(C)C)c1: [CH2-]C(=O)NCOc1cccc(C(C)(C)C)c1; 204.7
- [CH2]C(=O)c1cc(C#N)[nH]n1: [CH2-]C(=O)c1cc(C#N)[nH]n1; 221.1
- CC(=O)[N]COc1cccc(C(C)(C)C)c1: CC(=O)[N-]COc1cccc(C(C)(C)C)c1; 315.9
- CC(=O)C1=N[N]C(C#N)=C1: CC(=O)c1cc(C#N)[n-]n1; 419.7